# Computed reaction thermochemistry (isolated molecules, 298.15 K, ±0.8 kcal/mol)

reaction: heat of reaction (kcal/mol)
O=CCC(=O)Nc1cccc(C(=O)O)c1 + water (O) ⇌ O=C(CC(O)O)Nc1cccc(C(=O)O)c1: -9.6
O=CCC(=O)Nc1cccc(C(=O)O)c1 + methane (C) ⇌ propanal (CCC=O) + O=CNc1cccc(C(=O)O)c1: 8.1
O=CCC(=O)Nc1cccc(C(=O)O)c1 + methanol (CO) ⇌ COC(=O)c1cccc(NC(=O)CC=O)c1 + water (O): -5.0
O=CCC(=O)Nc1cccc(C(=O)O)c1 + chlorine (ClCl) ⇌ O=CC(Cl)C(=O)Nc1cccc(C(=O)O)c1 + hydrogen chloride (Cl): -24.5
O=CCC(=O)Nc1cccc(C(=O)O)c1 + hydrogen peroxide (OO) ⇌ O=C(O)CC(=O)Nc1cccc(C(=O)O)c1 + water (O): -88.7
O=CCC(=O)Nc1cccc(C(=O)O)c1 + nitric acid (O[N+](=O)[O-]) ⇌ O=CCC(=O)Nc1ccc([N+](=O)[O-])c(C(=O)O)c1 + water (O): -23.1
O=CCC(=O)Nc1cccc(C(=O)O)c1 + water (O) ⇌ Nc1cccc(C(=O)O)c1 + O=CCC(=O)O: 4.4
O=CCC(=O)Nc1cccc(C(=O)O)c1 + hydrogen ([H][H]) ⇌ O=C(CCO)Nc1cccc(C(=O)O)c1: -18.7
O=CCC(=O)Nc1cccc(C2CC2)c1 + hydroxylamine (NO) ⇌ O=C(CC=NO)Nc1cccc(C2CC2)c1 + water (O): -12.7
O=CCC(=O)Nc1cccc(C2CC2)c1 + water (O) ⇌ Nc1cccc(C2CC2)c1 + O=CCC(=O)O: 4.8
O=CCC(=O)Nc1cccc(C2CC2)c1 + methanol (CO) ⇌ COC(O)CC(=O)Nc1cccc(C2CC2)c1: -14.3
O=CCC(=O)Nc1cccc(C2CC2)c1 + chlorine (ClCl) ⇌ O=CCC(=O)Nc1cccc(C2CC2Cl)c1 + hydrogen chloride (Cl): -28.9
O=CCC(=O)Nc1cccc(C2CC2)c1 + nitric acid (O[N+](=O)[O-]) ⇌ O=CCC(=O)Nc1cc(C2CC2)ccc1[N+](=O)[O-] + water (O): -29.0
O=CCC(=O)Nc1cccc(C2CC2)c1 + hydrogen ([H][H]) ⇌ CC(C)c1cccc(NC(=O)CC=O)c1: -36.9
O=CCC(=O)Nc1cccc(C2CC2)c1 + chlorine (ClCl) ⇌ O=CCC(=O)Nc1cc(Cl)cc(C2CC2)c1 + hydrogen chloride (Cl): -29.6
O=CCC(=O)Nc1cccc(C2CC2)c1 + water (O) ⇌ O=C(CC(O)O)Nc1cccc(C2CC2)c1: -8.7
O=CCC(=O)Nc1cccc(CO)c1 + nitric acid (O[N+](=O)[O-]) ⇌ O=CCC(=O)Nc1cc(CO)cc([N+](=O)[O-])c1 + water (O): -30.3
O=CCC(=O)Nc1cccc(CO)c1 + chlorine (ClCl) ⇌ O=CCC(=O)Nc1cccc(CO)c1Cl + hydrogen chloride (Cl): -29.3
O=CCC(=O)Nc1cccc(CO)c1 + water (O) ⇌ O=C(CC(O)O)Nc1cccc(CO)c1: -9.7
O=CCC(=O)Nc1cccc(CO)c1 + hydrogen peroxide (OO) ⇌ O=C(O)CC(=O)Nc1cccc(CO)c1 + water (O): -88.7
O=CCC(=O)Nc1cccc(CO)c1 + methane (C) ⇌ propanal (CCC=O) + O=CNc1cccc(CO)c1: 8.1
O=CCC(=O)Nc1cccc(CO)c1 + hydrogen ([H][H]) ⇌ O=C(CCO)Nc1cccc(CO)c1: -19.2
O=CCC(=O)Nc1cccc(CO)c1 + water (O) ⇌ Nc1cccc(CO)c1 + O=CCC(=O)O: 4.6
O=CCC(=O)Nc1cccc(CO)c1 + chlorine (ClCl) ⇌ O=CC(Cl)C(=O)Nc1cccc(CO)c1 + hydrogen chloride (Cl): -24.8
O=Cc1cccc(NC(=O)CBr)c1 + water (O) ⇌ Nc1cccc(C=O)c1 + O=C(O)CBr: 5.3
O=Cc1cccc(NC(=O)CBr)c1 + chlorine (ClCl) ⇌ O=Cc1cccc(NC(=O)C(Cl)Br)c1 + hydrogen chloride (Cl): -23.3
O=Cc1cccc(NC(=O)CBr)c1 + methane (C) ⇌ formaldehyde (C=O) + Cc1cccc(NC(=O)CBr)c1: 12.3
O=Cc1cccc(NC(=O)CBr)c1 + methanol (CO) ⇌ COC(O)c1cccc(NC(=O)CBr)c1: -8.4
O=Cc1cccc(NC(=O)CBr)c1 + hydroxylamine (NO) ⇌ O=C(CBr)Nc1cccc(C=NO)c1 + water (O): -12.6
O=Cc1cccc(NC(=O)CBr)c1 + hydrogen ([H][H]) ⇌ O=C(CBr)Nc1cccc(CO)c1: -13.9
O=Cc1cccc(NC(=O)CBr)c1 + hydrogen cyanide (C#N) ⇌ N#CC(O)c1cccc(NC(=O)CBr)c1: -8.9
O=Cc1cccc(NC(=O)CBr)c1 + nitric acid (O[N+](=O)[O-]) ⇌ O=Cc1ccc([N+](=O)[O-])c(NC(=O)CBr)c1 + water (O): -27.1
O=Cc1cccc(NC(=O)CC(=O)O)c1 + methylamine (CN) ⇌ CNC(=O)CC(=O)Nc1cccc(C=O)c1 + water (O): -9.2
O=Cc1cccc(NC(=O)CC(=O)O)c1 + hydrogen ([H][H]) ⇌ O=C(O)CC(=O)Nc1cccc(CO)c1: -13.7
O=Cc1cccc(NC(=O)CC(=O)O)c1 ⇌ CC(=O)Nc1cccc(C=O)c1 + carbon dioxide (O=C=O): -7.0
O=Cc1cccc(NC(=O)CC(=O)O)c1 + chlorine (ClCl) ⇌ O=Cc1ccc(Cl)c(NC(=O)CC(=O)O)c1 + hydrogen chloride (Cl): -29.1
O=Cc1cccc(NC(=O)CC(=O)O)c1 + methane (C) ⇌ formaldehyde (C=O) + Cc1cccc(NC(=O)CC(=O)O)c1: 12.6
O=Cc1cccc(NC(=O)CC(=O)O)c1 + methanol (CO) ⇌ COC(O)c1cccc(NC(=O)CC(=O)O)c1: -7.9
O=Cc1cccc(NC(=O)CC(=O)O)c1 + hydrogen peroxide (OO) ⇌ O=C(O)CC(=O)Nc1cccc(C(=O)O)c1 + water (O): -87.0
O=Cc1cccc(NC(=O)CC(=O)O)c1 + nitric acid (O[N+](=O)[O-]) ⇌ O=Cc1ccc([N+](=O)[O-])c(NC(=O)CC(=O)O)c1 + water (O): -25.3
O=Cc1cccc(NC(=O)CF)c1 + hydrogen peroxide (OO) ⇌ O=C(CF)Nc1cccc(C(=O)O)c1 + water (O): -87.1
O=Cc1cccc(NC(=O)CF)c1 + nitric acid (O[N+](=O)[O-]) ⇌ O=Cc1cc(NC(=O)CF)cc([N+](=O)[O-])c1 + water (O): -28.1
O=Cc1cccc(NC(=O)CF)c1 + water (O) ⇌ O=C(CF)Nc1cccc(C(O)O)c1: -3.5
O=Cc1cccc(NC(=O)CF)c1 + hydrogen ([H][H]) ⇌ O=C(CF)Nc1cccc(CO)c1: -13.9
O=Cc1cccc(NC(=O)CF)c1 + methane (C) ⇌ CC(=O)Nc1cccc(C=O)c1 + fluoromethane (CF): 4.4
O=Cc1cccc(NC(=O)CF)c1 + chlorine (ClCl) ⇌ O=Cc1cc(Cl)cc(NC(=O)CF)c1 + hydrogen chloride (Cl): -28.4
O=Cc1cccc(NC(=O)CF)c1 + nitric acid (O[N+](=O)[O-]) ⇌ O=Cc1ccc([N+](=O)[O-])c(NC(=O)CF)c1 + water (O): -27.2
O=Cc1cccc(NC(=O)CF)c1 + methane (C) ⇌ formaldehyde (C=O) + Cc1cccc(NC(=O)CF)c1: 12.4
O=Cc1cccc(NC(=O)CO)c1 + methanol (CO) ⇌ COC(O)c1cccc(NC(=O)CO)c1: -7.9
O=Cc1cccc(NC(=O)CO)c1 + hydrogen peroxide (OO) ⇌ O=C(CO)Nc1cccc(C(=O)O)c1 + water (O): -86.8
O=Cc1cccc(NC(=O)CO)c1 + chlorine (ClCl) ⇌ O=Cc1cc(Cl)cc(NC(=O)CO)c1 + hydrogen chloride (Cl): -28.4
O=Cc1cccc(NC(=O)CO)c1 + methane (C) ⇌ CC(=O)Nc1cccc(C=O)c1 + methanol (CO): 6.2
O=Cc1cccc(NC(=O)CO)c1 + nitric acid (O[N+](=O)[O-]) ⇌ O=Cc1cccc(NC(=O)CO)c1[N+](=O)[O-] + water (O): -23.0
O=Cc1cccc(NC(=O)CO)c1 + chlorine (ClCl) ⇌ O=Cc1cccc(NC(=O)C(O)Cl)c1 + hydrogen chloride (Cl): -31.4
O=Cc1cccc(NC(=O)CO)c1 + methylamine (CN) ⇌ CN=Cc1cccc(NC(=O)CO)c1 + water (O): -4.9
O=Cc1cccc(NC(=O)CO)c1 + hydrogen cyanide (C#N) ⇌ N#CC(O)c1cccc(NC(=O)CO)c1: -8.2
O=Cc1cccc(NC(=O)CS)c1 + hydrogen cyanide (C#N) ⇌ N#CC(O)c1cccc(NC(=O)CS)c1: -7.9
O=Cc1cccc(NC(=O)CS)c1 + hydrogen peroxide (OO) ⇌ O=C(CS)Nc1cccc(C(=O)O)c1 + water (O): -87.1
O=Cc1cccc(NC(=O)CS)c1 + methane (C) ⇌ CCS + O=CNc1cccc(C=O)c1: 8.9
O=Cc1cccc(NC(=O)CS)c1 + chlorine (ClCl) ⇌ O=Cc1cccc(NC(=O)C(S)Cl)c1 + hydrogen chloride (Cl): -24.4
O=Cc1cccc(NC(=O)CS)c1 + methane (C) ⇌ CC(=O)Nc1cccc(C=O)c1 + methanethiol (CS): 3.6
O=Cc1cccc(NC(=O)CS)c1 + chlorine (ClCl) ⇌ O=Cc1cc(Cl)cc(NC(=O)CS)c1 + hydrogen chloride (Cl): -28.5
O=Cc1cccc(NC(=O)CS)c1 + nitric acid (O[N+](=O)[O-]) ⇌ O=Cc1cc(NC(=O)CS)cc([N+](=O)[O-])c1 + water (O): -28.4
O=Cc1cccc(NC(=O)CS)c1 + methylamine (CN) ⇌ CN=Cc1cccc(NC(=O)CS)c1 + water (O): -5.0